Electron affinities of radicals (computed, isolated molecules, 298.15 K, ±3 kJ/mol):

radical: anion, electron affinity (kJ/mol)
O=C([CH]Cc1ccccc1)CO[N+](=O)[O-]: O=C([CH-]Cc1ccccc1)CO[N+](=O)[O-], 245.0